# Calculated deprotonation enthalpies (gas phase, 298.15 K, machine-learned potential, ±0.02 eV)

## CC(=O)Nc1nc(-c2ccccc2)c[nH]1

ion formed,atom,deprotonation enthalpy (eV)
CC(=O)Nc1nc(-c2ccccc2)c[n-]1,N,14.590
CC(=O)[N-]c1nc(-c2ccccc2)c[nH]1,N,14.680
[CH2-]C(=O)Nc1nc(-c2ccccc2)c[nH]1,C,15.468

## CC(CF)CCN

ion formed,atom,deprotonation enthalpy (eV)
CC(CF)CC[NH-],N,16.912

## ClC1CNCCO1

ion formed,atom,deprotonation enthalpy (eV)
ClC1C[N-]CCO1,N,16.457

## CN(CS(C)(=O)=O)C(=O)CCN

ion formed,atom,deprotonation enthalpy (eV)
CN(CS(C)(=O)=O)C(=O)[CH-]CN,C,15.409
CN([CH-]S(C)(=O)=O)C(=O)CCN,C,15.504
[CH2-]S(=O)(=O)CN(C)C(=O)CCN,C,15.577
CN(CS(C)(=O)=O)C(=O)CC[NH-],N,16.211

## CC(=O)CC(CCc1ccccc1)OC(C)=O

ion formed,atom,deprotonation enthalpy (eV)
CC(=O)[CH-]C(CCc1ccccc1)OC(C)=O,C,15.294
[CH2-]C(=O)CC(CCc1ccccc1)OC(C)=O,C,15.565
[CH2-]C(=O)OC(CCc1ccccc1)CC(C)=O,C,15.729

## N#Cc1ccc(C2CC2)c(O)c1

ion formed,atom,deprotonation enthalpy (eV)
N#Cc1ccc(C2CC2)c([O-])c1,O,14.582

## O=[N+]([O-])C1CCCN1

ion formed,atom,deprotonation enthalpy (eV)
O=[N+]([O-])[C-]1CCCN1,C,15.550

## CC(=O)CC1CN1CC(C)=O

ion formed,atom,deprotonation enthalpy (eV)
CC(=O)[CH-]C1CN1CC(C)=O,C,15.277
[CH2-]C(=O)CC1CN1CC(C)=O,C,15.541
CC(=O)[CH-]N1CC1CC(C)=O,C,15.693
[CH2-]C(=O)CN1CC1CC(C)=O,C,15.758